Computed effects of one substituent (isolated molecules, 298.15 K, ±0.5 kcal/mol):

Bond dissociation enthalpy

| substituent | molecule | product | bond dissociation enthalpy (kcal/mol) |
| --- | --- | --- | --- |
| 2-oxopropyl | CC(=O)CNC(=O)NC=O | CC(=O)C[NH] + O=[C]NC=O | 99.8 |
| 4-(trifluoromethyl)phenyl | O=CNC(=O)Nc1ccc(C(F)(F)F)cc1 | O=[C]NC=O + [NH]c1ccc(C(F)(F)F)cc1 | 88.9 |
| dimethylphosphino | CP(C)NC(=O)NC=O | CP(C)[NH] + O=[C]NC=O | 90.1 |
| H | NC(=O)NC=O | [NH2] + O=[C]NC=O | 102.9 |
| cyclobutyl | O=CNC(=O)NC1CCC1 | O=[C]NC=O + [NH]C1CCC1 | 99.8 |

Deprotonation enthalpy

| substituent | molecule | product | deprotonation enthalpy (kcal/mol) |
| --- | --- | --- | --- |
| isopropenyl | C=C(C)NC(=O)O | C=C(C)NC(=O)[O-] | 340.4 |
| acetyl | CC(=O)NC(=O)O | CC(=O)NC(=O)[O-] | 332.2 |
| 2-oxopropyl | CC(=O)CNC(=O)O | CC(=O)CNC(=O)[O-] | 340.1 |
| benzyl | O=C(O)NCc1ccccc1 | O=C([O-])NCc1ccccc1 | 343.2 |
| methoxy | CONC(=O)O | CONC(=O)[O-] | 338.6 |

Proton affinity

| substituent | molecule | product | proton affinity (kcal/mol) |
| --- | --- | --- | --- |
| fluoromethyl | COP(OC)OCCF | CO[PH+](OC)OCCF | 223.6 |
| chloro | COP(OC)OCCl | CO[PH+](OC)OCCl | 217.9 |
| 2-hydroxyethyl | COP(OC)OCCCO | CO[PH+](OC)OCCCO | 228.3 |
| 4-methoxyphenyl | COc1ccc(COP(OC)OC)cc1 | COc1ccc(CO[PH+](OC)OC)cc1 | 230.5 |
| formyl | COP(OC)OCC=O | CO[PH+](OC)OCC=O | 226.0 |